Computed molecules in contact (gas phase, best geometry found, against the relaxed molecules far apart, machine-learned potential, ±0.4 kJ/mol)

| pair | interaction energy (kJ/mol) | closest contact |
| --- | --- | --- |
| OC1=CCCC1 with acetaldehyde, CC=O | -31.5 | H···O 1.87 Å |
| fluoride, [F-] with N-methylacetamide, CNC(C)=O | -165.3 | F···H 1.32 Å |
| dimethyl ether, COC with [SiH4] | -13.0 | H···H 2.68 Å |